**Conformers (calculated, isolated molecules, atoms numbered as in the SMILES, hydrogens last, ±0.4 kJ/mol)**

**C/C=C/C=C\C=C\C(C)(C)C**

conformer,shape,ΔE (kJ/mol)
1,C2-C3-C4-C5 -180°; C4-C5-C6-C7 180°; C6-C7-C8-C9 121°,0.0
2,C2-C3-C4-C5 175°; C4-C5-C6-C7 -44°; C6-C7-C8-C9 122°,13.0
3,C2-C3-C4-C5 45°; C4-C5-C6-C7 47°; C6-C7-C8-C9 118°,32.8

**C/C=C/C=C/C=C/C(C)C**

conformer,shape,ΔE (kJ/mol)
1,C2-C3-C4-C5 -180°; C4-C5-C6-C7 -180°; C6-C7-C8-C9 119°,0.0
2,C2-C3-C4-C5 -179°; C4-C5-C6-C7 -179°; C6-C7-C8-C9 3°,1.2
3,C2-C3-C4-C5 180°; C4-C5-C6-C7 -30°; C6-C7-C8-C9 120°,13.0
4,C2-C3-C4-C5 -31°; C4-C5-C6-C7 179°; C6-C7-C8-C9 116°,13.3
5,C2-C3-C4-C5 33°; C4-C5-C6-C7 33°; C6-C7-C8-C9 121°,25.7

**C/C=C/C=C/C=C\C(C)C**

conformer,shape,ΔE (kJ/mol)
1,C2-C3-C4-C5 180°; C4-C5-C6-C7 180°; C6-C7-C8-C9 119°,0.0
2,C2-C3-C4-C5 180°; C4-C5-C6-C7 180°; C6-C7-C8-C9 64°,12.2
3,C2-C3-C4-C5 180°; C4-C5-C6-C7 -40°; C6-C7-C8-C9 108°,13.0
4,C2-C3-C4-C5 -31°; C4-C5-C6-C7 179°; C6-C7-C8-C9 -118°,13.3
5,C2-C3-C4-C5 -180°; C4-C5-C6-C7 -179°; C6-C7-C8-C9 118°,14.2

**C/C=C/C=C\C=C/C(C)C**

conformer,shape,ΔE (kJ/mol)
1,C2-C3-C4-C5 -180°; C4-C5-C6-C7 -180°; C6-C7-C8-C9 119°,0.0
2,C2-C3-C4-C5 -174°; C4-C5-C6-C7 56°; C6-C7-C8-C9 111°,9.8
3,C2-C3-C4-C5 180°; C4-C5-C6-C7 -180°; C6-C7-C8-C9 -64°,12.7

**C/C=C/C=C\C=C\C(C)C**

conformer,shape,ΔE (kJ/mol)
1,C2-C3-C4-C5 -180°; C4-C5-C6-C7 -180°; C6-C7-C8-C9 119°,0.0
2,C2-C3-C4-C5 -180°; C4-C5-C6-C7 179°; C6-C7-C8-C9 -3°,1.0
3,C2-C3-C4-C5 175°; C4-C5-C6-C7 -42°; C6-C7-C8-C9 119°,12.8
4,C2-C3-C4-C5 42°; C4-C5-C6-C7 -176°; C6-C7-C8-C9 116°,13.4
5,C2-C3-C4-C5 -42°; C4-C5-C6-C7 175°; C6-C7-C8-C9 -1°,14.2

**C/C=C/C=C\C=C\C(N)=O**

conformer,shape,ΔE (kJ/mol)
1,C2-C3-C4-C5 179°; C4-C5-C6-C7 179°; C6-C7-C8-N9 180°; C7-C8-N9-H20 177°,0.0
2,C2-C3-C4-C5 -180°; C4-C5-C6-C7 -178°; C6-C7-C8-N9 21°; C7-C8-N9-H20 171°,7.0
3,C2-C3-C4-C5 40°; C4-C5-C6-C7 -172°; C6-C7-C8-N9 179°; C7-C8-N9-H20 -8°,13.3
4,C2-C3-C4-C5 -176°; C4-C5-C6-C7 40°; C6-C7-C8-N9 -177°; C7-C8-N9-H20 14°,14.7
5,C2-C3-C4-C5 42°; C4-C5-C6-C7 -173°; C6-C7-C8-N9 16°; C7-C8-N9-H20 24°,18.8